## Tautomeric equilibria (computed, gas phase, 298.15 K, ±1.7 kJ/mol)

tautomer A	tautomer B	ΔH (A to B) (kJ/mol)	ΔG (A to B) (kJ/mol)
C[Si](C)(C)CC(=O)N=[N+]=[N-]	C[Si](C)(C)C=C(O)N=[N+]=[N-]	84	84
Cc1ccc(CC(=O)N=[N+]=[N-])cc1	Cc1ccc(C=C(O)N=[N+]=[N-])cc1	68	69
N#CCC(=O)N=[N+]=[N-]	N#CC=C(O)N=[N+]=[N-]	44	46
N#CCCC(=O)N=[N+]=[N-]	N#CCC=C(O)N=[N+]=[N-]	84	86
N#Cc1ccc(CC(=O)N=[N+]=[N-])cc1	N#Cc1ccc(C=C(O)N=[N+]=[N-])cc1	67	68
[N-]=[N+]=NC(=O)CC(=O)O	[N-]=[N+]=NC(O)=CC(=O)O	14	20
[N-]=[N+]=NC(=O)CC(=O)O	[N-]=[N+]=NC(=O)C=C(O)O	22	28
[N-]=[N+]=NC(=O)CC(F)(F)F	[N-]=[N+]=NC(O)=CC(F)(F)F	71	71
[N-]=[N+]=NC(=O)CC1CC1	[N-]=[N+]=NC(O)=CC1CC1	77	78
[N-]=[N+]=NC(=O)CC1CCC1	[N-]=[N+]=NC(O)=CC1CCC1	84	84
[N-]=[N+]=NC(=O)CC1CO1	[N-]=[N+]=NC(O)=CC1CO1	59	62
[N-]=[N+]=NC(=O)CC=O	[N-]=[N+]=NC(O)=CC=O	6	13
[N-]=[N+]=NC(=O)CC=O	[N-]=[N+]=NC(=O)C=CO	-20	-13
[N-]=[N+]=NC(=O)CCCO	[N-]=[N+]=NC(O)=CCCO	68	67